Calculated positions (nm) and forces (kJ/mol/nm, ±9), distorted molecules. Atoms in the order of the SMILES, hydrogens last

C=C[C@H]1NC(=O)[C@H]1CCl

Energy above the relaxed shape: 237.0 kJ/mol

atom x y z Fx Fy Fz
C1 -0.1319 0.1113 0.1497 5 35 -32
C2 -0.1223 -0.0092 0.0939 -58 -71 -26
C3 -0.0831 -0.0338 -0.0481 -2130 -1306 1575
N4 -0.0599 0.0853 -0.1296 -7287 662 1976
C5 0.0545 0.0479 -0.1444 14467 6990 -8917
O6 0.1557 0.1184 -0.2192 -4790 -3608 3727
C7 0.0664 -0.0717 -0.0763 -761 -3035 1945
C8 0.1624 -0.0781 0.0391 149 84 99
Cl9 0.1404 -0.2296 0.1316 -42 39 -71
H10 -0.1110 0.2013 0.0936 5 33 13
H11 -0.1606 0.1224 0.2531 8 4 -3
H12 -0.1426 -0.0980 0.1524 27 10 -32
H13 -0.1522 -0.1043 -0.0945 -29 35 -27
H14 -0.1212 0.1588 -0.1609 499 -5 -132
H15 0.0765 -0.1591 -0.1403 -18 84 -34
H16 0.1470 0.0037 0.1089 13 16 -31
H17 0.2649 -0.0769 0.0034 -58 37 -34

C=C[C@H](CC)OC/C=C/C(C)=O

Energy above the relaxed shape: 646.5 kJ/mol

atom x y z Fx Fy Fz
C1 -0.0089 -0.1597 -0.3444 -2943 -5373 -4439
C2 0.0373 -0.0792 -0.2571 -4933 1730 1945
C3 -0.0523 0.0110 -0.1761 -1788 225 559
C4 -0.0470 0.1567 -0.2120 -5906 -620 -614
C5 -0.1454 0.2399 -0.1256 4455 3257 -361
O6 -0.0207 0.0118 -0.0366 0 -3355 -375
C7 -0.0535 -0.1340 0.0127 180 8315 2183
C8 0.0040 -0.1386 0.1433 -3347 -4901 3060
C9 0.0561 -0.0528 0.2264 -1202 5707 -10845
C10 0.1014 -0.0633 0.3420 2836 -7294 15759
C11 0.1736 0.0330 0.4275 -596 5105 -9963
O12 0.0838 -0.1779 0.4206 215 3665 -3722
H13 0.0597 -0.2188 -0.4204 -1315 1373 1620
H14 -0.1268 -0.1960 -0.3570 3085 1229 596
H15 0.1282 -0.0495 -0.2673 5764 1541 -11
H16 -0.1648 -0.0164 -0.1846 1570 -196 -178
H17 0.0396 0.1933 -0.2009 6612 2320 1038
H18 -0.0731 0.1846 -0.3130 -201 -745 -598
H19 -0.1222 0.2356 -0.0218 286 -217 739
H20 -0.2343 0.2001 -0.1394 -4426 -1200 -646
H21 -0.1378 0.3552 -0.1516 -442 -2352 163
H22 -0.1565 -0.1301 0.0020 -2128 -443 626
H23 -0.0188 -0.2054 -0.0398 2683 -4455 -4197
H24 -0.0346 -0.2338 0.2030 1193 1321 -1290
H25 0.0822 0.0472 0.1758 -425 -1144 678
H26 0.2682 0.0650 0.3603 -1560 -509 1190
H27 0.2117 0.0132 0.5109 2147 -2416 6671
H28 0.1201 0.1309 0.4244 185 -566 413